A distorted molecule, calculated positions (Å), displacements from the relaxed shape (Å), forces (eV/Å, ±0.009) and work on the way back, half of force times distance (eV). Atoms in the order of the SMILES, hydrogens last

**COC(=O)c1ccc(-c2ccc(Cl)cc2)cc1**

atom x y z dx dy dz Fx Fy Fz work
C1 5.43 1.11 -1.46 0.05 0.08 0.01 -0.99 -4.94 1.65 0.21
O2 4.00 0.81 -0.92 -0.01 -0.21 0.13 8.59 14.19 0.37 1.51
C3 3.49 -0.17 -1.27 0.08 0.00 -0.14 -16.43 15.36 5.22 1.02
O4 3.80 -1.14 -1.35 -0.17 0.03 0.18 10.77 -27.81 -5.89 1.86
C5 2.02 -0.05 -0.65 0.02 0.09 0.02 -2.41 -1.92 -0.82 0.12
C6 1.36 -1.29 -0.79 0.09 0.03 -0.07 -1.41 0.93 1.86 0.11
C7 -0.02 -1.24 -0.28 0.04 0.10 0.02 1.12 -3.33 -0.95 0.15
C8 -0.65 -0.22 0.25 0.02 -0.05 0.07 -0.92 6.32 0.76 0.14
C9 -2.14 -0.19 0.63 -0.06 0.00 0.01 2.36 0.25 0.54 0.07
C10 -3.08 -0.91 -0.08 -0.05 0.05 -0.03 2.02 -0.17 -0.15 0.05
C11 -4.33 -0.93 0.39 0.03 0.05 0.03 -3.00 -1.56 -0.81 0.10
C12 -4.77 -0.18 1.44 -0.03 0.04 -0.01 0.33 0.59 0.56 0.00
Cl13 -6.39 -0.25 1.99 0.00 -0.02 0.02 -0.59 -0.10 0.02 0.00
C14 -3.88 0.62 2.10 -0.07 0.07 -0.04 1.22 1.26 3.08 0.06
C15 -2.51 0.54 1.78 -0.02 -0.02 0.06 -3.29 -2.06 -3.46 0.05
C16 0.11 1.24 0.29 0.03 0.23 0.07 4.63 -16.06 -2.85 1.88
C17 1.35 1.11 -0.03 -0.05 0.08 0.17 3.76 -0.71 -3.01 0.38
H18 5.62 2.11 -1.43 -0.09 0.06 -0.08 0.11 2.42 0.68 -0.04
H19 5.98 0.45 -0.68 0.02 0.10 0.18 -0.06 1.46 -1.91 0.10
H20 5.53 0.78 -2.52 0.08 0.06 -0.01 -0.19 -0.19 1.04 0.02
H21 1.79 -2.32 -1.06 0.04 -0.10 0.01 -0.54 2.13 0.03 0.12
H22 -0.68 -2.11 -0.25 -0.07 0.15 0.06 0.67 -0.48 -0.46 0.07
H23 -2.77 -1.53 -0.91 -0.03 0.00 0.01 -0.13 0.06 -0.09 0.00
H24 -5.06 -1.62 -0.02 0.03 -0.05 0.15 -0.01 0.08 -0.32 0.03
H25 -4.19 1.16 3.06 -0.06 0.03 0.06 0.38 -0.71 -1.78 0.08
H26 -1.75 1.04 2.19 0.02 -0.11 -0.08 2.37 2.05 2.30 0.18
H27 -0.51 1.79 0.52 -0.12 -0.13 -0.04 -9.75 11.24 4.14 0.23
H28 1.88 1.98 -0.22 -0.08 0.03 -0.05 1.38 1.69 0.23 0.04

Sum of the work: 8.53 eV. Energy above the relaxed shape: 9.09 eV